# Calculated conformers of C#C[C@H]1C[C@H](C(C)C)CC[C@H]1Cc1ccccc1 (isolated molecules, atoms numbered as in the SMILES, hydrogens last, ±0.4 kJ/mol)

conformer,shape,relative energy (kJ/mol)
1,C4-C5-C6-C7 70°; C10-C11-C12-C13 -176°; C11-C12-C13-C14 74°; C2 on C3 axial; C6 on C5 equatorial; C12 on C11 equatorial,0.0
2,C4-C5-C6-C7 68°; C10-C11-C12-C13 -64°; C11-C12-C13-C14 101°; C2 on C3 axial; C6 on C5 equatorial; C12 on C11 equatorial,3.5
3,C4-C5-C6-C7 -68°; C10-C11-C12-C13 -66°; C11-C12-C13-C14 -76°; C2 on C3 axial; C6 on C5 equatorial; C12 on C11 equatorial,3.7
4,C4-C5-C6-C7 -170°; C10-C11-C12-C13 -174°; C11-C12-C13-C14 76°,30.8
5,C4-C5-C6-C7 -180°; C10-C11-C12-C13 -65°; C11-C12-C13-C14 109°,30.9